## Conformers (computed, gas phase, atoms numbered as in the SMILES, hydrogens last, ±0.1 kcal/mol)

### CN(C)[C@H]1CC[C@H]1OC(F)(F)F

conformer: shape | ΔE (kcal/mol)
1: C1-N2-C4-C5 65°; C6-C7-O8-C9 -97°; C7-O8-C9-F10 -63° | 0.00
2: C1-N2-C4-C5 68°; C6-C7-O8-C9 -80°; C7-O8-C9-F10 179° | 0.67
3: C1-N2-C4-C5 -171°; C6-C7-O8-C9 -148°; C7-O8-C9-F10 65° | 0.69
4: C1-N2-C4-C5 179°; C6-C7-O8-C9 -85°; C7-O8-C9-F10 177° | 1.54
5: C1-N2-C4-C5 80°; C6-C7-O8-C9 -160°; C7-O8-C9-F10 -172° | 1.76

### CN(C)[C@H]1CC[C@@H]1OC(F)(F)F

1: C1-N2-C4-C5 -171°; C6-C7-O8-C9 85°; C7-O8-C9-F10 -177° | 0.00
2: C1-N2-C4-C5 -62°; C6-C7-O8-C9 86°; C7-O8-C9-F10 -178° | 1.78
3: C1-N2-C4-C5 81°; C6-C7-O8-C9 89°; C7-O8-C9-F10 63° | 2.32
4: C1-N2-C4-C5 -170°; C6-C7-O8-C9 -74°; C7-O8-C9-F10 49° | 2.70
5: C1-N2-C4-C5 -45°; C6-C7-O8-C9 -175°; C7-O8-C9-F10 -48° | 3.02

### CO[C@H](Br)CS(C)(=O)=O

1: C1-O2-C3-Br4 -73°; O2-C3-C5-S6 -69°; C3-C5-S6-C7 81° | 0.00
2: C1-O2-C3-Br4 -70°; O2-C3-C5-S6 -157°; C3-C5-S6-C7 -82° | 2.08
3: C1-O2-C3-Br4 -76°; O2-C3-C5-S6 -88°; C3-C5-S6-C7 -83° | 3.60
4: C1-O2-C3-Br4 64°; O2-C3-C5-S6 -70°; C3-C5-S6-C7 71° | 3.62
5: C1-O2-C3-Br4 70°; O2-C3-C5-S6 -153°; C3-C5-S6-C7 -84° | 4.30

### C#C[C@H]1CC[C@H](O)C1

conformer: shape; ΔE (kcal/mol)
1: C5-C6-O7-H16 63°; 0.00
2: C5-C6-O7-H16 64°; 0.02
3: C5-C6-O7-H16 -61°; 1.54
4: C5-C6-O7-H16 -57°; 1.54

### C#C[C@H]1CC[C@@H](O)C1

1: C5-C6-O7-H16 62°; 0.00
2: C5-C6-O7-H16 76°; 0.58
3: C5-C6-O7-H16 -64°; 0.69
4: C5-C6-O7-H16 171°; 0.80
5: C5-C6-O7-H16 -177°; 1.35

### CNC(=O)NCC1CC1

conformer: shape | ΔE (kcal/mol)
1: C1-N2-C3-O4 -11°; N2-C3-N5-C6 167°; C3-N5-C6-C7 -76°; N5-C6-C7-C8 -151° | 0.00
2: C1-N2-C3-O4 11°; N2-C3-N5-C6 -169°; C3-N5-C6-C7 -176°; N5-C6-C7-C8 -82° | 0.31
3: C1-N2-C3-O4 -163°; N2-C3-N5-C6 167°; C3-N5-C6-C7 -79°; N5-C6-C7-C8 -82° | 1.00
4: C1-N2-C3-O4 11°; N2-C3-N5-C6 -170°; C3-N5-C6-C7 179°; N5-C6-C7-C8 149° | 1.14
5: C1-N2-C3-O4 -11°; N2-C3-N5-C6 172°; C3-N5-C6-C7 81°; N5-C6-C7-C8 153° | 1.15